Distorted molecules, calculated positions (Å) and forces (kJ/mol/Å, ±0.9). Atoms in the order of the SMILES, hydrogens last

C#CC/C=C\[C@@H]1C[C@H]1c1ccc(C)cc1

Energy above the relaxed shape: 1030.5 kJ/mol

31
positions, forces
C 4.456 -0.485 2.987 534.3 621.2 1225.5
C 4.200 -0.963 2.001 -411.6 -467.0 -964.9
C 3.539 -1.507 0.739 253.1 562.3 265.1
C 3.636 -0.530 -0.319 -991.4 -154.5 -64.0
C 2.605 -0.180 -1.228 1295.8 -91.9 763.8
C 1.481 -0.631 -1.211 -1733.1 -559.6 125.7
C 0.473 -0.656 -2.406 529.4 119.0 -422.8
C 0.259 0.431 -1.517 137.9 301.4 -129.5
C -1.016 0.521 -0.835 -56.1 298.7 403.7
C -1.366 1.837 -0.255 -575.1 -224.4 -117.3
C -2.849 2.008 0.215 741.6 -981.8 -54.1
C -3.350 0.753 0.740 -346.8 78.4 -167.2
C -4.755 0.871 1.346 -9.3 -295.1 446.0
C -2.951 -0.592 0.391 592.0 879.8 -293.9
C -1.697 -0.603 -0.298 -245.2 298.6 18.5
H 5.056 0.047 3.963 -235.0 -188.8 -334.0
H 4.021 -2.309 0.520 260.9 -519.9 -153.7
H 2.578 -1.625 0.843 -480.7 -132.9 141.1
H 4.447 -0.248 -0.593 950.8 352.8 -270.1
H 2.947 0.351 -1.909 255.8 484.2 -612.1
H 0.994 -1.273 -0.380 151.7 77.6 -118.3
H 1.063 -0.405 -3.509 -167.0 -56.0 305.2
H -0.122 -1.471 -2.576 -163.4 -169.0 23.7
H 0.786 1.463 -1.901 -169.0 -240.0 114.6
H -1.086 2.731 -0.682 172.6 164.3 -75.7
H -3.294 2.811 0.464 -266.3 562.5 145.4
H -5.141 1.799 1.723 10.4 94.2 -85.4
H -4.556 0.451 2.636 -64.7 52.7 -337.8
H -5.639 0.211 0.984 178.7 100.9 30.1
H -3.291 -1.397 0.745 -296.7 -572.1 268.3
H -1.194 -1.441 -0.458 146.6 -395.4 -76.1

Bond to hydrogen, length, relaxed length, force on H away from its neighbour:
C1–H16 1.263 1.061 -449.2
C3–H17 0.961 1.093 599.8
C3–H18 0.974 1.089 505.6
C4–H19 0.901 1.082 1048.1
C5–H20 0.929 1.086 819.8
C6–H21 1.158 1.080 -191.8
C7–H22 1.276 1.081 -352.1
C7–H23 1.023 1.080 225.7
C8–H24 1.221 1.082 -311.9
C10–H25 1.030 1.083 221.0
C11–H26 0.951 1.082 637.5
C13–H27 1.073 1.088 47.7
C13–H28 1.371 1.090 -343.3
C13–H29 1.161 1.089 -202.8
C14–H30 0.943 1.083 696.2
C15–H31 0.990 1.082 421.3

OC1CCCCC1

Energy above the relaxed shape: 373.6 kJ/mol

19
positions, forces
O -1.972 -0.480 -1.740 -183.2 273.2 784.6
C -0.878 -0.551 -0.722 224.6 -2.4 -232.7
C -1.186 -0.175 0.677 -982.1 417.8 -767.5
C -0.229 -0.194 1.549 877.0 226.4 449.2
C 1.000 0.782 1.071 331.7 -58.3 104.9
C 1.675 0.257 -0.302 -793.9 -370.3 238.3
C 0.393 0.336 -1.282 -48.4 -137.6 -45.1
H -1.571 -0.796 -2.432 302.5 -258.1 -596.4
H -0.485 -1.583 -0.744 -23.5 5.1 0.9
H -1.612 0.927 0.491 88.5 -148.8 57.0
H -2.122 -0.593 0.963 -67.6 -109.2 46.0
H -0.458 0.341 2.437 -55.8 -44.6 121.7
H 0.098 -1.203 1.678 84.9 -53.4 74.1
H 0.702 1.946 1.014 46.2 -271.0 11.3
H 1.954 0.650 1.878 -270.1 65.0 -159.9
H 1.921 -0.883 -0.183 -38.2 197.0 -6.8
H 2.464 0.714 -0.625 431.2 292.5 -173.1
H 0.622 -0.225 -2.227 0.4 84.0 42.0
H -0.006 1.367 -1.545 75.6 -107.4 51.7

Bond to hydrogen, length, relaxed length, force on H away from its neighbour:
O1–H8 0.860 0.959 715.8
C2–H9 1.105 1.098 -13.1
C3–H10 1.196 1.094 -177.5
C3–H11 1.064 1.090 114.7
C4–H12 1.062 1.091 91.4
C4–H13 1.068 1.095 85.4
C5–H14 1.203 1.095 -274.2
C5–H15 1.256 1.090 -314.6
C6–H16 1.172 1.095 -200.3
C6–H17 0.967 1.090 547.7
C7–H18 1.123 1.093 -77.3
C7–H19 1.136 1.094 -136.0

OCCc1cncs1

Energy above the relaxed shape: 27.3 kJ/mol

15
positions, forces
O 1.982 1.016 -0.612 170.7 -21.0 -193.5
C 1.760 -0.341 -0.837 -46.0 -56.2 47.3
C 0.292 -0.621 -1.166 -54.5 121.4 18.6
C -0.629 -0.260 -0.010 57.5 58.2 -86.9
C -1.254 0.942 0.216 -7.1 -162.4 113.8
N -1.946 0.989 1.414 -43.4 327.1 -179.0
C -1.857 -0.074 2.050 -32.4 -261.7 311.1
S -0.903 -1.287 1.316 26.7 -90.7 4.2
H 1.478 1.307 0.094 -146.3 70.6 200.5
H 2.066 -0.956 0.036 -9.0 24.9 -38.4
H 2.368 -0.616 -1.685 20.4 -9.0 -16.7
H -0.011 0.011 -2.032 26.6 -46.0 48.9
H 0.167 -1.648 -1.427 -9.1 -74.3 -25.3
H -1.268 1.766 -0.428 2.0 94.2 -77.3
H -2.300 -0.262 3.069 43.9 24.9 -127.2

Bond to hydrogen, length, relaxed length, force on H away from its neighbour:
O1–H9 0.915 0.961 257.8
C2–H10 1.111 1.094 -46.4
C2–H11 1.079 1.087 26.9
C3–H12 1.114 1.090 -71.3
C3–H13 1.067 1.092 78.8
C5–H14 1.046 1.080 121.8
C7–H15 1.127 1.079 -136.4

C=CCCCC(C)(C)C

Energy above the relaxed shape: 95.9 kJ/mol

27
positions, forces
C -2.073 -2.623 -2.869 1.0 -0.2 0.6
C -0.963 -2.466 -2.150 3.3 4.5 -2.1
C -0.924 -1.939 -0.751 -0.6 11.6 22.1
C -0.144 -0.628 -0.645 -55.7 65.8 -168.2
C -0.185 0.036 0.664 332.0 -525.1 428.6
C 0.663 1.196 1.026 -11.3 157.9 -63.3
C 0.030 2.336 0.231 29.5 81.1 6.8
C 0.578 1.525 2.515 -12.6 -21.0 -4.8
C 2.132 1.053 0.633 -9.6 -13.9 -4.6
H -2.042 -2.995 -3.883 0.3 -0.2 2.2
H -3.044 -2.382 -2.456 0.3 -0.1 -0.1
H -0.005 -2.714 -2.598 -0.8 0.2 0.2
H -0.457 -2.678 -0.093 1.3 1.7 3.5
H -1.944 -1.790 -0.390 -2.2 -0.4 0.7
H -0.616 0.110 -1.296 -2.8 -24.6 -76.1
H 0.867 -0.785 -1.027 0.2 9.5 19.6
H -1.121 0.009 1.151 -137.6 59.1 3.5
H 0.357 -0.892 1.421 -124.3 192.0 -152.3
H 0.516 3.282 0.471 -3.1 13.4 -7.7
H 0.124 2.178 -0.843 1.6 -1.9 -1.2
H -1.031 2.433 0.468 2.2 -0.4 2.2
H 1.102 2.457 2.737 -1.5 -3.0 -7.0
H 1.029 0.732 3.115 -1.9 -1.7 -3.3
H -0.461 1.637 2.830 0.5 0.3 0.5
H 2.246 0.884 -0.437 1.4 0.5 -0.3
H 2.597 0.219 1.162 -2.5 -2.7 0.5
H 2.682 1.961 0.886 -7.2 -2.1 0.2

Bond to hydrogen, length, relaxed length, force on H away from its neighbour:
C1–H10 1.081 1.081 -2.0
C1–H11 1.082 1.082 -0.3
C2–H12 1.086 1.086 -0.8
C3–H13 1.094 1.094 1.5
C3–H14 1.092 1.092 2.2
C4–H15 1.091 1.091 30.0
C4–H16 1.092 1.092 -8.0
C5–H17 1.055 1.095 122.1
C5–H18 1.315 1.095 -274.5
C7–H19 1.090 1.090 8.5
C7–H20 1.090 1.090 1.6
C7–H21 1.091 1.091 -1.7
C8–H22 1.092 1.092 -4.7
C8–H23 1.092 1.092 -1.4
C8–H24 1.091 1.091 -0.3
C9–H25 1.089 1.089 0.4
C9–H26 1.092 1.092 1.2
C9–H27 1.091 1.091 -5.3